Bonds broken and formed (computed, isolated molecules, 298.15 K, bond dissociation enthalpies in kJ/mol, machine-learned potential, ±2 kJ/mol)

COC(C)(C)CNC(C)=O + chloromethane, CCl -> methane, C + CC(=O)NCC(C)(C)OCCl
Broken: H-C in COC(C)(C)CNC(C)=O 400, C-Cl in chloromethane, CCl 350
Formed: H-C in methane, C 438, C-Cl in CC(=O)NCC(C)(C)OCCl 343
ΔH = 750 - 781 = -31 kJ/mol